# Vibrations, calculated (gas phase, harmonic)

## COC(=O)[C@@H]1CC(=O)N(C#N)C1, C7H8N2O3

Frequencies (harmonic, cm-1): 12, 55, 90, 121, 142, 154, 158, 198, 270, 310, 362, 424, 482, 512, 560, 583, 654, 724, 754, 794, 883, 927, 965, 1050, 1067, 1074, 1135, 1186, 1187, 1214, 1226, 1237, 1258, 1280, 1302, 1335, 1401, 1422, 1474, 1484, 1498, 1508, 1538, 1798, 1828, 2300, 3060, 3071, 3078, 3091, 3140, 3156, 3158, 3189
Zero-point energy: 400 kJ/mol
Entropy at 298.15 K (vibrations below 60 cm^-1 counted as 60): 449.4 J/(mol K)
Rotational constants (GHz): 2.400, 0.486, 0.423

## COC(=O)[C@@H]1CC(=O)N(C(=O)O)C1, C7H9NO5

Frequencies (harmonic, cm-1): 22, 52, 87, 118, 129, 149, 183, 212, 238, 289, 317, 374, 399, 495, 532, 606, 629, 691, 730, 765, 785, 816, 845, 882, 929, 967, 1043, 1051, 1076, 1134, 1185, 1186, 1192, 1214, 1230, 1251, 1281, 1298, 1316, 1338, 1411, 1429, 1475, 1483, 1498, 1502, 1508, 1535, 1759, 1801, 1855, 3056, 3070, 3070, 3090, 3147, 3155, 3155, 3188, 3363
Zero-point energy: 446 kJ/mol
Entropy at 298.15 K (vibrations below 60 cm^-1 counted as 60): 460.4 J/(mol K)
Rotational constants (GHz): 1.745, 0.436, 0.365

## COC(=O)[C@@H]1CC(=O)N(C(C)=O)C1, C8H11NO4

Frequencies (harmonic, cm-1): 18, 50, 84, 88, 114, 151, 182, 185, 216, 232, 278, 306, 368, 389, 410, 525, 588, 600, 626, 645, 723, 742, 795, 883, 926, 967, 989, 1017, 1050, 1064, 1075, 1134, 1171, 1186, 1189, 1213, 1230, 1252, 1272, 1297, 1326, 1342, 1398, 1413, 1421, 1460, 1475, 1481, 1483, 1497, 1508, 1531, 1760, 1800, 1806, 3049, 3068, 3070, 3070, 3087, 3146, 3146, 3149, 3154, 3179, 3186
Zero-point energy: 504 kJ/mol
Entropy at 298.15 K (vibrations below 60 cm^-1 counted as 60): 477.3 J/(mol K)
Rotational constants (GHz): 1.698, 0.437, 0.364